## Computed geometry (isolated molecules, Å, at the energy minimum)

25
C11H12O2
C 0.094 -1.443 -0.689
H -0.237 4.558 2.026
O 0.721 0.745 -1.386
H -0.457 2.899 -0.593
H -0.727 -4.286 0.957
H 0.022 -1.168 -2.805
C -0.146 -1.864 -1.996
H 0.073 -1.981 1.385
O 0.812 0.223 0.804
C -0.743 3.089 0.430
C -0.802 -4.029 -1.172
H -1.150 -5.035 -1.360
C -0.593 -3.157 -2.237
H -0.778 -3.483 -3.250
C 0.188 3.906 1.279
H 1.940 1.456 1.928
H 1.094 4.272 0.818
C 1.235 1.568 1.107
H -1.803 3.193 0.604
C -0.115 -2.316 0.377
C 0.074 2.422 1.499
C -0.563 -3.608 0.132
H -0.451 2.102 2.388
C 0.568 -0.047 -0.488
H 1.745 1.984 0.239
SMILES: O=C(OCC1CC1)c1ccccc1

17
C6H8ClPS
H -0.245 1.909 1.868
C 0.695 2.353 -1.287
H 0.482 3.862 0.233
H -2.564 -1.055 -0.093
H 0.797 -3.093 0.966
Cl 1.203 3.275 -2.637
H -1.294 -1.741 -1.125
C -1.676 -1.685 -0.106
H -1.961 -2.685 0.220
S 0.495 0.653 -1.417
C 0.024 1.767 0.832
P -0.435 -1.015 1.072
H 1.168 -2.103 -0.459
C 0.413 2.821 -0.039
H 1.890 -1.714 1.115
C 0.017 0.529 0.241
C 0.993 -2.079 0.617
SMILES: CP(C)c1ccc(Cl)s1

27
C8H16O2S
H 3.206 -0.919 -1.771
C -1.088 0.113 -1.913
H -1.209 1.696 2.302
H 2.423 -2.502 -1.782
H 1.992 1.074 -0.863
H -2.668 -0.986 2.094
H -0.172 2.054 -1.792
H -3.028 0.287 3.266
H 0.633 -1.589 -0.287
C -2.240 -0.164 2.664
C -0.743 1.381 -1.150
H -1.664 1.899 -0.875
H -2.402 1.267 1.069
O -0.612 0.224 0.993
H -1.675 0.337 -2.802
C -1.635 0.860 1.735
H 0.285 2.036 0.619
C 0.080 1.090 0.103
O 3.290 -1.872 -0.001
H 2.817 -2.557 0.476
C 2.575 -1.593 -1.194
C 1.403 0.415 -0.221
S 0.383 -0.755 -2.509
H 1.957 0.262 0.706
H -1.665 -0.564 -1.283
C 1.235 -0.928 -0.915
H -1.480 -0.567 3.331
SMILES: CCO[C@@H]1CCS[C@@H](CO)C1

27
C8H16O2S
H -2.772 1.098 -0.811
H 1.497 -2.126 -2.134
C -0.085 -1.285 -0.915
H 4.522 0.745 0.264
O -1.695 -0.106 0.464
H -4.106 -1.111 0.833
C 2.950 1.063 1.354
H 1.260 -0.395 -2.365
C -2.811 0.088 -0.385
S 2.610 -0.915 -0.456
O 4.196 1.459 0.818
C 1.964 0.608 0.292
H 2.545 1.940 1.857
C 0.572 0.392 0.865
C -0.447 0.009 -0.195
H -0.503 0.822 -0.934
H -4.071 0.599 1.273
H -0.063 -2.093 -0.182
C -4.062 -0.098 0.438
H -0.857 -1.520 -1.650
H 1.933 1.373 -0.490
H 3.073 0.270 2.101
H 0.598 -0.389 1.628
H 0.230 1.314 1.341
C 1.260 -1.195 -1.621
H -2.794 -0.624 -1.216
H -4.946 0.077 -0.173
SMILES: CCO[C@@H]1CCS[C@H](CO)C1

19
C6H10O2Si
H 0.760 1.443 0.435
C -0.787 0.000 0.815
H -0.687 2.059 1.226
H 0.543 -0.254 -3.641
H 0.899 -2.253 -0.810
O -0.467 -2.064 1.991
C 0.131 0.345 -2.868
H 2.380 -0.439 -0.188
C -0.352 1.029 -2.001
H -0.681 2.880 -1.077
H 0.665 -0.360 2.305
C -0.903 1.827 -0.907
C -0.329 1.390 0.440
H -1.986 1.713 -0.886
H 2.377 -2.475 1.098
C 0.187 -0.916 1.488
H -1.376 -1.993 1.664
Si 1.546 -1.551 0.310
O -1.921 -0.380 0.605
SMILES: C#CCCC(=O)[C@@H](O)[SiH3]

32
C11H17NO2Si
H -0.835 -1.502 -0.889
N -0.998 -2.032 3.084
H -1.645 1.302 -2.339
C -0.787 0.875 -2.860
C 1.144 2.768 -1.435
H -0.100 1.649 1.092
C 0.209 -2.287 0.821
C 2.201 0.240 -2.787
C -0.815 -0.223 1.797
C -0.496 0.713 0.696
H 0.315 3.242 -0.907
Si 0.774 0.981 -1.836
O -1.495 0.143 2.918
H -2.219 -1.989 5.431
C -0.513 -1.541 1.886
H -1.410 0.961 0.147
H 2.034 2.858 -0.810
C 0.536 0.027 -0.225
O -2.750 -0.031 5.441
H 2.388 0.808 -3.699
H -0.252 -3.263 0.665
H 3.119 0.249 -2.197
C -2.233 -1.003 4.944
C -1.561 -1.000 3.640
H -0.666 1.423 -3.796
H 1.322 3.339 -2.348
C 0.172 -1.450 -0.464
H 1.501 0.047 0.299
H 1.243 -2.467 1.124
H 2.000 -0.792 -3.079
H 0.848 -1.890 -1.200
H -1.029 -0.158 -3.113
SMILES: C[Si](C)(C)[C@@H]1CCc2nc(C=O)oc2C1